Deprotonation enthalpies (calculated, gas phase, 298.15 K, ±2 kJ/mol):

COC(=O)C1CC(C(C)=O)OC1=O

ion formed: atom | deprotonation enthalpy (kJ/mol)
- COC(=O)[C-]1CC(C(C)=O)OC1=O: C | 1413
- [CH2-]C(=O)C1CC(C(=O)OC)C(=O)O1: C | 1469
- COC(=O)C1C[C-](C(C)=O)OC1=O: C | 1482

COC(=O)C1CC(C(F)(F)F)C(=O)O1

- COC(=O)C1C[C-](C(F)(F)F)C(=O)O1: C | 1444
- COC(=O)[C-]1CC(C(F)(F)F)C(=O)O1: C | 1489

COC(=O)C1CC(C(N)=O)C(=O)O1

- COC(=O)C1C[C-](C(N)=O)C(=O)O1: C | 1418
- COC(=O)C1CC(C([NH-])=O)C(=O)O1: N | 1469
- COC(=O)[C-]1CC(C(N)=O)C(=O)O1: C | 1505

COC(=O)C1CC(C(N)=O)OC1=O

- COC(=O)[C-]1CC(C(N)=O)OC1=O: C | 1410
- COC(=O)C1CC(C([NH-])=O)OC1=O: N | 1450
- COC(=O)C1C[C-](C(N)=O)OC1=O: C | 1519

COC(=O)C1CC(C=O)C(=O)O1

- COC(=O)C1C[C-](C=O)C(=O)O1: C | 1389
- COC(=O)[C-]1CC(C=O)C(=O)O1: C | 1504

COC(=O)C1CC(C=O)OC1=O

- COC(=O)[C-]1CC(C=O)OC1=O: C | 1407
- COC(=O)C1C[C-](C=O)OC1=O: C | 1466

COC(=O)C1CC(CN)C(=O)O1

- COC(=O)C1C[C-](CN)C(=O)O1: C | 1513
- COC(=O)[C-]1CC(CN)C(=O)O1: C | 1520
- COC(=O)C1CC(C[NH-])C(=O)O1: N | 1597

COC(=O)C1CC(CN)OC1=O

- COC(=O)[C-]1CC(CN)OC1=O: C | 1436
- COC(=O)C1CC(C[NH-])OC1=O: N | 1596

COC(=O)C1CC(Cc2ccccc2)C(=O)O1

- COC(=O)C1C[C-](Cc2ccccc2)C(=O)O1: C | 1501
- COC(=O)[C-]1CC(Cc2ccccc2)C(=O)O1: C | 1518

COC(=O)C1CC(F)OC1=O

- COC(=O)[C-]1CC(F)OC1=O: C | 1412

COC(=O)C1CC(N)C(=O)O1

- COC(=O)[C-]1CC(N)C(=O)O1: C | 1513
- COC(=O)C1C[C-](N)C(=O)O1: C | 1521
- COC(=O)C1CC([NH-])C(=O)O1: N | 1572

COC(=O)C1CC(NC(C)=O)OC1=O

- COC(=O)[C-]1CC(NC(C)=O)OC1=O: C | 1421
- COC(=O)C1CC([N-]C(C)=O)OC1=O: N | 1439
- [CH2-]C(=O)NC1CC(C(=O)OC)C(=O)O1: C | 1520